## Reaction thermochemistry (computed, gas phase, 298.15 K, machine-learned potential, ±3 kJ/mol)

| reaction | type | heat of reaction (kJ/mol) |
| --- | --- | --- |
| O=C(c1ccc(Cl)cc1)C1CC1 + hydrogen cyanide, C#N → N#CC(O)(c1ccc(Cl)cc1)C1CC1 | addition of hydrogen cyanide to the carbonyl group | -25 |